# Calculated bonds broken and formed (isolated molecules, 298.15 K, bond dissociation enthalpies in kJ/mol, ±2 kJ/mol)

COCNS(=O)(=O)CSC + hydrogen ([H][H]) -> methane (C) + CSCS(=O)(=O)NCO: ΔH -96.7 kJ/mol
  broken: C-O in COCNS(=O)(=O)CSC 353.0, H-H in hydrogen ([H][H]) 435.4
  formed: C-H in methane (C) 438.0, O-H in CSCS(=O)(=O)NCO 447.1

CCCSCS + hydrogen ([H][H]) -> CCCSC + hydrogen sulfide (S): ΔH -54.3 kJ/mol
  broken: C-S in CCCSCS 280.6, H-H in hydrogen ([H][H]) 435.4
  formed: C-H in CCCSC 389.8, S-H in hydrogen sulfide (S) 380.5

CC(=O)SCC(C)C + hydrogen sulfide (S) -> CC(C)CSC(=O)CS + hydrogen ([H][H]): ΔH 64.3 kJ/mol
  broken: C-H in CC(=O)SCC(C)C 405.9, S-H in hydrogen sulfide (S) 380.5
  formed: C-S in CC(C)CSC(=O)CS 286.7, H-H in hydrogen ([H][H]) 435.4

CC(=O)NCOc1cccc(-c2ccccc2)c1 + hydrogen ([H][H]) -> acetaldehyde (CC=O) + NCOc1cccc(-c2ccccc2)c1: ΔH 41.1 kJ/mol
  broken: C-N in CC(=O)NCOc1cccc(-c2ccccc2)c1 407.9, H-H in hydrogen ([H][H]) 435.4
  formed: C-H in acetaldehyde (CC=O) 372.9, N-H in NCOc1cccc(-c2ccccc2)c1 429.3